## Calculated geometry (gas phase, Å, at the energy minimum)

### CN(C)[C@]12C[C@H](C=O)[C@@](S)([N+](=O)[O-])[C@@]1(C=O)C2, C10H14N2O4S

Rotational constants (GHz): 0.579, 0.420, 0.332

31
C10H14N2O4S
S 0.19 -2.66 -1.02
H -2.93 0.22 0.51
C -0.56 0.70 -1.07
H 0.87 -1.28 -3.63
O -0.93 -0.38 -3.64
H -2.86 0.15 2.28
N -1.13 0.92 1.43
H 1.45 1.32 1.72
C -0.17 0.67 0.40
H 1.90 1.40 -0.05
C -1.54 2.31 1.46
C 1.07 -1.10 -0.77
H -2.10 2.61 0.57
C 0.56 -0.06 -1.79
C 0.83 -0.47 0.59
H 1.40 0.61 -2.02
H 0.65 -0.59 2.74
C 0.14 -0.63 -3.13
C 1.25 0.99 0.71
H -0.66 2.95 1.54
O 2.95 -1.34 -2.15
O 3.25 -1.54 -0.01
C -2.27 0.03 1.37
H -0.67 1.71 -1.46
H 0.56 -3.18 0.16
O 0.98 -2.42 1.98
H -1.50 0.17 -1.22
N 2.56 -1.35 -0.99
H -2.17 2.48 2.33
C 0.83 -1.23 1.86
H -1.93 -1.01 1.31

### C[S@](=O)/C(CC=O)=N/O, C4H7NO3S

Rotational constants (GHz): 1.871, 1.120, 0.946

16
C4H7NO3S
C 0.97 -0.38 -1.65
C 0.35 0.38 0.65
H 1.99 1.09 -0.50
O -1.54 2.09 0.07
O 2.16 -0.76 1.20
H -3.24 -0.22 0.53
S -1.30 1.00 1.04
H -1.90 -0.64 -0.60
H 0.39 1.58 -1.08
O 0.31 -1.38 -1.54
C -2.18 -0.45 0.44
H -1.91 -1.30 1.06
N 0.89 -0.31 1.58
C 0.96 0.75 -0.65
H 2.44 -1.24 1.98
H 1.61 -0.22 -2.53

### C[S@](=O)/C(CC=O)=N\O, C4H7NO3S

Rotational constants (GHz): 1.691, 1.321, 1.020

16
C4H7NO3S
H -1.98 0.22 -0.33
H 0.20 1.71 2.71
H -2.56 -1.40 -0.85
O -0.86 1.77 1.01
H 2.07 1.12 0.98
H 1.40 -0.25 1.88
O 0.97 -0.56 -2.33
H -1.44 -0.48 -1.90
H 1.54 -0.26 -3.04
C 0.81 -0.15 -0.16
O -0.71 -1.60 1.40
C 1.17 0.51 1.13
C 0.08 1.39 1.66
S -0.37 -1.52 -0.05
C -1.74 -0.69 -0.87
N 1.43 0.18 -1.23

### O=C(/C=C(\O)c1ccc([N+](=O)[O-])cc1)CF, C10H8FNO4

Rotational constants (GHz): 1.461, 0.203, 0.180

24
C10H8FNO4
C 0.23 -3.19 -0.92
O -1.16 4.98 1.74
C 0.47 -1.84 -0.49
C -1.49 2.44 0.87
H 1.48 -4.52 -2.01
O -0.88 -3.62 -1.23
C 0.80 1.08 0.04
N -0.13 4.44 1.36
C -0.44 0.44 0.02
H 1.68 0.57 -0.31
H 1.85 2.91 0.48
H 1.46 -1.54 -0.21
C -0.24 3.05 0.89
O -1.81 -1.32 -0.73
F 2.58 -3.58 -0.62
H -2.54 0.64 0.41
H -1.77 -2.28 -0.99
O 0.97 4.95 1.33
C 0.90 2.39 0.47
C -0.58 -0.96 -0.42
C -1.59 1.13 0.43
H 1.18 -5.00 -0.33
C 1.39 -4.16 -0.99
H -2.36 2.99 1.20

### CN(C)[C@H]1C[C@H](CN)[C@H]1NN, C7H18N4

Rotational constants (GHz): 1.744, 0.744, 0.564

29
C7H18N4
C -1.72 -1.76 -1.19
H 0.34 0.47 -2.35
H -1.57 -2.09 -2.22
H 0.98 -0.65 1.50
C -0.38 0.45 -1.54
C 2.08 2.00 -1.05
C 1.63 2.02 1.27
H -1.34 0.82 -1.91
C -0.56 -0.88 -0.78
N -0.60 -1.72 2.19
H 1.28 3.07 1.17
H 1.09 1.55 2.08
H -1.70 0.15 0.77
H -2.56 -3.54 -0.66
H 2.06 1.44 -1.97
C -0.65 -0.05 0.53
H 2.69 2.04 1.50
N -1.82 -2.94 -0.34
N 0.01 -0.50 1.73
H -0.39 -1.81 3.17
H -0.20 -2.52 1.71
C -0.02 1.16 -0.22
H -2.63 -1.14 -1.18
H 1.63 2.99 -1.22
H 0.37 -1.46 -0.79
N 1.42 1.28 0.03
H -0.52 2.12 -0.05
H -2.06 -2.65 0.61
H 3.13 2.15 -0.77

### COC(=O)[C@H](OCCO)[C@]1(P(C)C)SCCC[C@]1(N)P(C)C, C14H29NO4P2S

Rotational constants (GHz): 0.274, 0.222, 0.189

51
C14H29NO4P2S
C -0.14 -0.30 1.03
P 2.14 -0.52 -0.88
O -3.16 -2.34 -0.61
C 0.91 -0.13 4.57
H -3.01 1.47 -2.72
O 0.21 0.10 3.34
O -0.68 -1.47 0.47
C 0.73 0.44 -0.01
H 0.45 0.53 5.30
N 0.67 1.94 -2.06
H 2.57 -2.82 -1.22
H -3.16 -3.58 0.98
H 3.33 -0.85 1.28
H -1.90 1.55 0.08
H 1.39 1.36 -2.46
H -2.54 -1.76 -1.08
C -1.68 -2.08 1.28
H -0.63 -1.18 -4.22
H 0.82 -2.55 -1.27
O 1.44 -1.53 2.42
H -0.02 3.92 -0.36
H 4.00 0.51 0.33
H -0.95 0.35 1.34
C -0.02 -0.62 -3.51
H -1.42 3.87 0.68
H -1.51 1.92 -3.59
C -2.44 -3.03 0.38
C 0.27 2.81 1.45
H 1.17 2.66 -1.54
H -1.22 -2.61 2.12
C 1.74 -2.31 -0.73
C -0.15 1.15 -1.15
H -2.36 -1.31 1.67
H 0.82 -1.17 4.86
H -2.48 0.52 -4.10
H 0.75 3.65 1.93
C -0.60 3.26 0.29
H 1.97 0.12 4.44
H 0.43 0.22 -4.03
C -1.18 2.11 -0.53
H -1.75 2.56 -1.35
P -1.18 -0.07 -2.19
H 0.76 -1.28 -3.14
C 3.57 -0.48 0.28
H -1.73 -3.74 -0.05
H 4.31 -1.14 -0.17
C -2.13 1.09 -3.24
H 1.65 -2.64 0.30
S 1.63 1.75 0.91
C 0.63 -0.65 2.31
H -0.31 2.28 2.21